Distorted molecules: calculated positions (nm), displacements from the relaxed shape (nm), forces (kJ/mol/nm, ±9) and work on the way back, half of force times distance (kJ/mol); atoms in the order of the SMILES, hydrogens last

CC#Cc1ccc(S)cc1:

atom x y z dx dy dz Fx Fy Fz work
C1 0.0630 -0.2582 -0.3248 -0.0034 -0.0017 0.0006 2486 1092 -28 5.2
C2 0.0471 -0.1660 -0.2106 0.0011 0.0010 0.0014 158 -1401 -1620 1.7
C3 0.0242 -0.0922 -0.1197 -0.0044 0.0003 -0.0012 -76 1084 1368 0.5
C4 0.0050 -0.0038 -0.0079 -0.0028 0.0001 0.0004 1426 -23 -808 2.2
C5 -0.1060 -0.0130 0.0705 0.0019 0.0001 0.0008 -1623 -1265 -407 1.8
C6 -0.1257 0.0720 0.1755 0.0031 -0.0012 -0.0009 -2317 -465 1423 4.0
C7 -0.0338 0.1664 0.2092 0.0003 -0.0042 0.0019 790 1280 270 2.3
S8 -0.0503 0.2810 0.3401 0.0031 -0.0030 -0.0007 -756 -55 544 1.3
C9 0.0804 0.1821 0.1329 -0.0014 0.0016 0.0028 287 -1752 -1520 3.7
C10 0.1009 0.0922 0.0249 -0.0014 -0.0019 0.0013 423 1275 363 1.3
H11 0.1423 -0.2179 -0.3971 -0.0003 -0.0009 -0.0048 -1144 -379 921 1.9
H12 0.1018 -0.3553 -0.2944 0.0033 -0.0004 -0.0028 -255 -28 154 0.6
H13 -0.0275 -0.2678 -0.3772 -0.0017 0.0006 0.0049 -1101 -246 -638 0.7
H14 -0.1804 -0.0898 0.0430 0.0013 -0.0013 -0.0032 343 575 378 0.8
H15 -0.2198 0.0653 0.2362 -0.0008 0.0009 0.0008 962 -58 -655 0.7
H16 -0.1728 0.2396 0.3819 -0.0016 0.0023 -0.0013 488 192 -126 0.1
H17 0.1542 0.2561 0.1543 -0.0017 0.0004 0.0010 279 366 151 0.1
H18 0.1904 0.1051 -0.0368 -0.0017 0.0029 -0.0009 -369 -194 232 0.1

Sum of the work: 28.8 kJ/mol. Energy above the relaxed shape: 29.0 kJ/mol

O=C(/C=C(/O)c1ccncc1)Cc1ccccc1:

atom x y z dx dy dz Fx Fy Fz work
O1 0.0879 -0.1354 -0.0795 0.0027 0.0244 0.0087 -4647 516 2471 -10.8
C2 -0.0320 -0.1272 -0.0178 -0.0114 0.0113 0.0139 6266 -3266 -8978 116.6
C3 -0.0444 -0.0954 0.1128 -0.0117 -0.0067 0.0068 469 435 93 3.9
C4 0.0579 -0.0500 0.1751 -0.0121 -0.0003 -0.0084 7933 2643 6680 76.4
O5 0.0567 -0.0076 0.3177 0.0132 0.0108 0.0047 -4345 -1709 -2438 43.6
C6 0.2137 -0.0318 0.1455 0.0017 0.0043 0.0012 -5347 3046 -6108 1.7
C7 0.2409 0.0533 0.0303 -0.0104 0.0078 -0.0085 15763 -9562 10165 162.5
C8 0.4032 0.0623 0.0129 0.0165 0.0022 0.0000 -7179 -4910 5822 64.6
N9 0.4863 -0.0086 0.0866 0.0032 -0.0081 0.0035 296 1450 -625 6.5
C10 0.4441 -0.0820 0.1938 -0.0002 -0.0033 0.0100 -3186 3590 -5390 32.6
C11 0.3099 -0.0927 0.2088 -0.0014 0.0063 -0.0101 1218 -5986 7151 55.8
C12 -0.1507 -0.1715 -0.1098 0.0022 -0.0111 -0.0063 3376 5516 -2088 20.3
C13 -0.2098 -0.0304 -0.1386 0.0084 -0.0029 -0.0066 -3627 756 2135 23.4
C14 -0.3464 0.0115 -0.0607 -0.0120 -0.0005 0.0055 5461 2296 -5522 48.5
C15 -0.3965 0.1386 -0.0869 -0.0051 0.0022 0.0044 165 30 2030 -4.1
C16 -0.3127 0.2216 -0.1647 0.0197 -0.0013 0.0179 -3304 2872 -3788 68.3
C17 -0.2141 0.1783 -0.2565 0.0020 -0.0061 -0.0078 -1011 1837 2977 18.2
C18 -0.1498 0.0647 -0.2216 0.0095 0.0045 0.0018 -4859 -1492 2990 23.7
H19 -0.1366 -0.0887 0.1458 -0.0052 -0.0030 -0.0043 -4061 253 2188 -5.5
H20 0.1224 0.0288 0.3747 -0.0003 0.0097 0.0221 1573 202 -937 9.6
H21 0.1789 0.0987 -0.0075 0.0014 0.0027 0.0144 -10620 8008 -7255 48.9
H22 0.4194 0.1227 -0.0571 -0.0006 -0.0007 0.0112 2690 4361 -5482 33.0
H23 0.5254 -0.1175 0.2323 0.0022 0.0103 -0.0069 3548 -2824 3274 21.9
H24 0.2810 -0.1801 0.3048 -0.0051 -0.0154 0.0037 458 2712 -2762 27.2
H25 -0.2023 -0.2103 -0.0392 0.0162 0.0112 0.0023 -4411 -3369 3526 50.5
H26 -0.1313 -0.2263 -0.2029 -0.0001 -0.0124 -0.0071 422 33 845 3.2
H27 -0.3733 -0.0502 0.0103 0.0077 0.0051 0.0057 -1881 -3077 3105 6.2
H28 -0.4899 0.1788 -0.0261 -0.0080 0.0135 0.0136 2059 -731 -1514 23.5
H29 -0.3661 0.3211 -0.2042 0.0105 0.0015 -0.0018 1255 -1772 1350 -4.0
H30 -0.1703 0.2444 -0.3283 -0.0004 -0.0068 -0.0082 -90 333 -243 0.1
H31 -0.0789 0.0401 -0.2792 -0.0102 0.0098 -0.0046 5617 -2196 -3673 31.0

Sum of the work: 997.4 kJ/mol. Energy above the relaxed shape: 1030.7 kJ/mol